**Computed isomers of C8H11F2N (isolated molecules, 298.15 K, from a machine-learned potential, ±0.9 kJ/mol)**

isomer	enthalpy above the lowest of these (kJ/mol)
NC[C@H]1C=C[C@@H](C(F)F)C=C1	2
NC[C@H]1C=C[C@H](C(F)F)C=C1	0